Calculated tautomers (gas phase, 298.15 K, ±2 kJ/mol):

tautomer A,tautomer B,ΔH (A to B) (kJ/mol),ΔG (A to B) (kJ/mol),B at equilibrium (%)
C=C(O)C=CC(=O)Cc1ccc(F)cc1,CC(=O)C=CC(=O)Cc1ccc(F)cc1,-30,-35,>99
CC(=O)C=CC(O)=Cc1ccc(F)cc1,CC(=O)C=CC(=O)Cc1ccc(F)cc1,1,-3,74
C=C(O)C=CC(O)=Cc1ccc(F)cc1,CC(=O)C=CC(=O)Cc1ccc(F)cc1,-54,-57,>99
C=C(O)C=CC(=O)O,CC(=O)C=CC(=O)O,-30,-35,>99
C=C(O)C=CC(=C)O,CC(=O)C=CC(C)=O,-75,-80,>99
C=C(O)C=CC(C)=O,CC(=O)C=CC(C)=O,-31,-34,>99